Calculated conformers of CC(=O)Nc1ccnc(CCl)n1 (gas phase, atoms numbered as in the SMILES, hydrogens last, from a machine-learned potential, ±0.4 kJ/mol)

conformer: shape | energy above the lowest (kJ/mol)
1: C1-C2-N4-C5 179°; C2-N4-C5-C6 1°; N8-C9-C10-Cl11 97° | 0.0
2: C1-C2-N4-C5 0°; C2-N4-C5-C6 -176°; N8-C9-C10-Cl11 106° | 14.0
3: C1-C2-N4-C5 0°; C2-N4-C5-C6 0°; N8-C9-C10-Cl11 92° | 19.6